## Tautomers, calculated (gas phase, 298.15 K, from a machine-learned potential, ±1.7 kJ/mol)

tautomer A: tautomer B | ΔH (A to B) (kJ/mol) | ΔG (A to B) (kJ/mol) | B at equilibrium (%)
- C#Cc1cccc(O)n1: C#Cc1cccc(=O)[nH]1 | 2 | 1 | 38
- C#Cc1cccc(S)n1: C#Cc1cccc(=S)[nH]1 | 6 | 7 | 6